Proton affinities, computed (gas phase, 298.15 K, ±0.5 kcal/mol)

**CN(C)C(=O)CCF**

ion formed: atom | proton affinity (kcal/mol)
- CN(C)C(=[OH+])CCF: O | 218.5

**CCC(C)C(=O)OO**

- CCC(C)C(=[OH+])OO: O | 191.8

**CC#CNCC(=O)O**

- CC#C[NH2+]CC(=O)O: N | 205.7
- CC#CNCC(O)=[OH+]: O | 197.7

**CN=CCS(C)=O**

- C[NH+]=CCS(C)=O: N | 226.2
- CN=CCS(C)=[OH+]: O | 220.7

**N#CC1C2CCCNC12**

- N#CC1C2CCC[NH2+]C12: N | 218.5

**CC(C)(Br)CS**

- CC(C)(Br)C[SH2+]: S | 190.6

**c1nsc2c1CCC2**

- c1[nH+]sc2c1CCC2: N | 218.8